A distorted molecule, computed positions (Å), relaxed positions (Å), forces (eV/Å, ±0.009) and work on the way back, half of force times distance (eV). Atoms in the order of the SMILES, hydrogens last

C[S@@](=O)COC(=O)CS

atom x y z x0 y0 z0 Fx Fy Fz work
C1 -1.032 0.760 -2.038 -0.993 0.771 -2.034 1.544 -0.133 0.667 0.031
S2 -1.921 0.070 -0.646 -1.908 0.072 -0.658 0.110 -0.228 -0.326 0.002
O3 -1.414 -1.317 -0.480 -1.397 -1.312 -0.487 -0.056 -0.043 0.007 -0.001
C4 -1.078 1.035 0.609 -1.091 1.060 0.644 0.185 0.317 1.531 0.030
O5 0.302 0.763 0.654 0.280 0.736 0.654 0.354 -0.822 0.084 0.007
C6 0.652 -0.304 1.488 0.622 -0.300 1.474 0.057 0.958 -1.548 0.012
O7 -0.049 -0.677 2.354 -0.066 -0.692 2.372 -1.013 -0.628 1.458 0.026
C8 1.981 -0.872 1.155 1.976 -0.848 1.125 0.635 2.164 -1.837 0.052
S9 2.064 -1.458 -0.601 2.077 -1.439 -0.589 0.840 0.409 0.628 0.013
H10 0.073 0.641 -1.860 0.070 0.628 -1.852 -1.093 0.001 -0.124 0.001
H11 -1.270 1.800 -2.128 -1.246 1.825 -2.140 -0.219 0.621 -0.060 0.005
H12 -1.322 0.237 -2.922 -1.307 0.221 -2.917 -0.259 -0.410 -0.500 0.000
H13 -1.174 2.097 0.465 -1.201 2.115 0.411 -0.246 0.365 -0.466 0.019
H14 -1.540 0.804 1.584 -1.566 0.803 1.587 0.092 -0.165 -0.480 -0.002
H15 2.710 -0.015 1.214 2.722 -0.061 1.220 -0.496 -1.011 -0.043 0.020
H16 2.217 -1.627 1.834 2.197 -1.644 1.828 0.372 -1.124 0.985 0.003
H17 0.832 -1.903 -0.663 0.831 -1.933 -0.637 -0.810 -0.273 0.025 0.005

Sum of the work: 0.225 eV. Energy above the relaxed shape: 0.224 eV